**Computed electron affinities of radicals (isolated molecules, 298.15 K, ±0.02 eV)**

| radical | anion | electron affinity (eV) |
| --- | --- | --- |
| CP(C)c1cc([CH]C(=O)O)n[nH]1 | CP(C)c1cc([CH-]C(=O)O)n[nH]1 | 1.970 |
| CP(C)c1cc([CH]C(=O)O)[nH]n1 | CP(C)c1cc([CH-]C(=O)O)[nH]n1 | 2.361 |
| [CH2]S(=O)(=O)c1cc(C#N)[nH]n1 | [CH2-]S(=O)(=O)c1cc(C#N)[nH]n1 | 2.713 |
| CP(C)C1=CC=N[N]1 | CP(C)c1ccn[n-]1 | 2.987 |
| CP(C)c1cc(CC([O])=O)n[nH]1 | CP(C)c1cc(CC(=O)[O-])n[nH]1 | 3.532 |
| CP(C)C1=CC(CC(=O)O)=N[N]1 | CP(C)c1cc(CC(=O)O)n[n-]1 | 3.616 |
| CP(C)C1=N[N]C(CC(=O)O)=C1 | CP(C)c1cc(CC(=O)O)[n-]n1 | 3.712 |
| CP(C)c1cc(CC([O])=O)[nH]n1 | CP(C)c1cc(CC(=O)[O-])[nH]n1 | 4.228 |
| CS(=O)(=O)C1=N[N]C(C#N)=C1 | CS(=O)(=O)c1cc(C#N)[n-]n1 | 4.681 |